Calculated reaction thermochemistry (isolated molecules, 298.15 K, from a machine-learned potential, ±0.7 kcal/mol)

{"reaction": "CN(CBr)C(=O)CCc1ccccc1 + methane, C ⇌ CCCc1ccccc1 + CN(C=O)CBr", "type": "exchange of groups with methane", "heat_of_reaction_kcal_per_mol": 8.5}
{"reaction": "CN(CBr)C(=O)CO + ammonia, N ⇌ CN(CN)C(=O)CO + hydrogen bromide, Br", "type": "exchange of bromine for amino", "heat_of_reaction_kcal_per_mol": 3.4}
{"reaction": "CN(CBr)C(=O)C[Si](C)(C)C + methane, C ⇌ CC[Si](C)(C)C + CN(C=O)CBr", "type": "exchange of groups with methane", "heat_of_reaction_kcal_per_mol": 11.5}
{"reaction": "CN(CBr)C(=O)Cc1ccc(C#N)cc1 + methane, C ⇌ CC(=O)N(C)CBr + Cc1ccc(C#N)cc1", "type": "exchange of groups with methane", "heat_of_reaction_kcal_per_mol": 1.5}